# Reaction enthalpies from bond strengths, computed (gas phase, 298.15 K, bond dissociation enthalpies in kJ/mol, from a machine-learned potential, ±2 kJ/mol)

CCC(O)=CC(=O)CC(C)=O + hydrogen sulfide, S -> CC(=O)S + CCC(O)=CC(C)=O; broken C-C in CCC(O)=CC(=O)CC(C)=O 321.1, S-H in hydrogen sulfide, S 380.5; formed C-S in CC(=O)S 310.1, C-H in CCC(O)=CC(C)=O 401.7; ΔH 701.6 - 711.8 = -10.2 kJ/mol

CN(C)CC(=O)C=CO + bromine, BrBr -> CN(C)CBr + O=C(Br)C=CO; broken C-C in CN(C)CC(=O)C=CO 332.7, Br-Br in bromine, BrBr 192.5; formed C-Br in CN(C)CBr 289.7, C-Br in O=C(Br)C=CO 296.0; ΔH 525.2 - 585.7 = -60.5 kJ/mol